## Computed geometry (gas phase, Å, at the energy minimum)

20
C7H11ClS
H -1.09 2.56 0.21
H 0.34 0.85 -1.37
H -2.31 0.04 -0.04
C -1.70 0.18 -0.92
Cl 1.23 -3.52 0.49
H -0.95 -1.91 -0.81
C 0.34 0.05 0.66
H -0.91 3.34 1.80
C 1.84 -1.87 0.09
C 1.27 -0.86 1.01
H -0.73 -1.12 -2.44
H 2.92 -1.93 0.18
S -0.32 1.07 1.94
H 1.58 -1.69 -0.95
H 1.63 -0.88 2.03
C -0.46 2.65 1.09
C -0.21 0.19 -0.72
H -2.11 0.84 -1.67
H 0.52 3.03 0.81
C -0.88 -0.99 -1.38

Structure: CS/C(=C/CCl)C1CC1

46
C15H27N3O
N -2.50 -4.68 -0.57
C -0.49 -3.24 -0.30
N 0.88 1.71 0.54
H -0.01 5.93 -0.78
C -0.07 4.04 -1.87
H -0.77 4.15 -2.70
C -1.47 -4.22 0.36
H 1.33 4.31 0.45
H 2.85 1.03 0.37
H 2.70 2.75 0.68
H -0.09 -1.52 -2.54
C 0.33 -1.91 1.78
C 0.71 0.25 2.83
C 0.26 4.13 0.45
H 1.02 0.50 -1.64
C 0.65 -2.94 0.69
H 0.73 -2.27 2.73
H 2.02 -0.61 1.46
H -2.07 -2.35 -1.42
H -1.15 -0.24 -1.98
N 0.51 0.78 3.83
H -1.71 -1.49 0.05
C -0.45 -1.01 -1.64
H -2.96 -5.49 -0.20
H 0.91 -3.88 1.17
C 0.40 0.33 0.39
H -0.74 -1.81 1.93
H -1.47 4.97 -0.53
H 2.37 2.11 -0.94
C -0.39 4.92 -0.68
H 0.94 4.25 -2.25
C -0.04 2.69 0.05
C 0.73 -0.30 -0.97
H -0.68 0.39 0.51
H -3.22 -3.97 -0.69
C -1.25 -2.01 -0.80
H 1.58 -0.96 -0.89
H -1.03 2.40 0.43
H -0.13 4.35 1.44
O -0.13 2.70 -1.39
H -0.07 -3.75 -1.17
H 1.54 -2.64 0.15
C 2.26 1.92 0.13
H -1.88 -3.76 1.27
H -0.90 -5.10 0.67
C 0.93 -0.50 1.58

Structure: CN([C@H]1CCCO1)[C@H]1CCC[C@H](CN)CC[C@@H]1C#N

46
C15H27N3O
H -2.77 -2.80 2.15
H 4.31 1.99 -2.63
N -1.38 -1.00 0.96
H 3.14 0.67 -1.26
C -1.34 -1.19 2.39
H -1.41 -0.21 2.84
C -2.44 -2.11 2.92
C 1.30 -0.40 -1.04
H 0.45 -0.66 -1.68
H -1.79 2.60 -1.74
H 4.34 3.54 -3.09
C -0.72 0.22 0.51
H 1.22 1.13 0.48
H -3.30 -1.52 3.23
H 2.33 2.34 -3.94
C 2.45 2.78 -2.95
C 2.19 0.59 -1.78
H 2.06 3.80 -3.00
H -1.75 -2.27 4.97
H 0.03 -2.48 0.32
H 0.41 -3.13 4.28
H -1.64 -3.02 0.51
H 2.41 0.18 -2.78
H -1.48 0.01 -1.51
C 0.81 0.13 0.32
H -2.22 -3.82 4.28
O -0.09 -1.76 2.85
C -2.87 0.96 -0.33
H 1.68 2.52 -1.00
N -3.97 1.17 -0.03
C -0.94 2.09 -1.31
C 1.61 1.99 -1.95
C 0.14 2.01 -2.41
H -0.28 -3.83 2.80
C -1.76 -2.86 4.06
H -0.06 1.15 -3.06
H -1.22 -2.02 -0.86
H 1.19 -0.48 1.13
H -0.89 0.96 1.30
H -0.59 2.72 -0.49
H 0.00 2.89 -3.03
C -1.02 -2.19 0.20
C -0.35 -3.00 3.51
H 1.84 -1.33 -0.90
N 3.85 2.88 -2.51
C -1.47 0.77 -0.72

Structure: CN([C@H]1CCCO1)[C@H]1CCC[C@@H](CN)CC[C@@H]1C#N